## Conformers, computed (gas phase, atoms numbered as in the SMILES, hydrogens last, ±0.4 kJ/mol)

### CC(=O)N[C@H]1C[C@H]([N+](=O)[O-])S[C@@H]2SCCC[C@@H]21

conformer	shape	ΔE (kJ/mol)
1	C1-C2-N4-C5 -174°; C2-N4-C5-C6 157°; C6-C7-N8-O9 -106°; N4 on C5 axial; N8 on C7 equatorial; S13 on C12 equatorial; C16 on C17 axial; S11 on C12 axial; C5 on C17 equatorial	0.0
2	C1-C2-N4-C5 179°; C2-N4-C5-C6 -66°; C6-C7-N8-O9 93°	1.2
3	C1-C2-N4-C5 -177°; C2-N4-C5-C6 162°; C6-C7-N8-O9 -169°	5.5
4	C1-C2-N4-C5 -175°; C2-N4-C5-C6 135°; C6-C7-N8-O9 -180°	14.8
5	C1-C2-N4-C5 177°; C2-N4-C5-C6 -65°; C6-C7-N8-O9 170°	18.1

### C=Cc1ncccc1-c1ccc(C(F)(F)F)cc1

conformer	shape	ΔE (kJ/mol)
1	C1-C2-C3-N4 -10°; C7-C8-C9-C10 124°; C11-C12-C13-F14 -98°	0.0
2	C1-C2-C3-N4 149°; C7-C8-C9-C10 -58°; C11-C12-C13-F14 -91°	8.7

### CN(C)c1nc2ccc(CN)cc2[nH]1

conformer	shape	ΔE (kJ/mol)
1	C1-N2-C4-N5 16°; C8-C9-C10-N11 -141°; C9-C10-N11-H25 65°	0.0
2	C1-N2-C4-N5 -156°; C8-C9-C10-N11 -81°; C9-C10-N11-H25 -55°	0.6
3	C1-N2-C4-N5 -156°; C8-C9-C10-N11 81°; C9-C10-N11-H25 -59°	0.6
4	C1-N2-C4-N5 153°; C8-C9-C10-N11 -49°; C9-C10-N11-H25 180°	2.5

### C=CO[C@H]([SiH3])/C=C/[S@](C)=O

conformer	shape	ΔE (kJ/mol)
1	C1-C2-O3-C4 -4°; C2-O3-C4-Si5 -160°; O3-C4-C6-C7 13°; C6-C7-S8-C9 117°	0.0
2	C1-C2-O3-C4 -173°; C2-O3-C4-Si5 -164°; O3-C4-C6-C7 11°; C6-C7-S8-C9 118°	4.4
3	C1-C2-O3-C4 0°; C2-O3-C4-Si5 -83°; O3-C4-C6-C7 10°; C6-C7-S8-C9 118°	5.0
4	C1-C2-O3-C4 -5°; C2-O3-C4-Si5 -159°; O3-C4-C6-C7 10°; C6-C7-S8-C9 -125°	9.8
5	C1-C2-O3-C4 172°; C2-O3-C4-Si5 -76°; O3-C4-C6-C7 10°; C6-C7-S8-C9 119°	10.3

### C=CO[C@H]([SiH3])/C=C/[S@@](C)=O

conformer	shape	ΔE (kJ/mol)
1	C1-C2-O3-C4 -6°; C2-O3-C4-Si5 -159°; O3-C4-C6-C7 11°; C6-C7-S8-C9 -118°	0.0
2	C1-C2-O3-C4 -175°; C2-O3-C4-Si5 -164°; O3-C4-C6-C7 10°; C6-C7-S8-C9 -118°	3.9
3	C1-C2-O3-C4 1°; C2-O3-C4-Si5 -84°; O3-C4-C6-C7 7°; C6-C7-S8-C9 -118°	4.2
4	C1-C2-O3-C4 0°; C2-O3-C4-Si5 -167°; O3-C4-C6-C7 -152°; C6-C7-S8-C9 -117°	6.2
5	C1-C2-O3-C4 1°; C2-O3-C4-Si5 -83°; O3-C4-C6-C7 -142°; C6-C7-S8-C9 -118°	11.9

### C=CO[C@H]([SiH3])/C=C\[S@@](C)=O

conformer	shape	ΔE (kJ/mol)
1	C1-C2-O3-C4 1°; C2-O3-C4-Si5 -164°; O3-C4-C6-C7 -157°; C6-C7-S8-C9 -116°	0.0
2	C1-C2-O3-C4 0°; C2-O3-C4-Si5 -86°; O3-C4-C6-C7 -154°; C6-C7-S8-C9 -118°	5.9
3	C1-C2-O3-C4 -166°; C2-O3-C4-Si5 -166°; O3-C4-C6-C7 -153°; C6-C7-S8-C9 -116°	7.7
4	C1-C2-O3-C4 -1°; C2-O3-C4-Si5 -167°; O3-C4-C6-C7 -159°; C6-C7-S8-C9 124°	8.3
5	C1-C2-O3-C4 -5°; C2-O3-C4-Si5 -156°; O3-C4-C6-C7 14°; C6-C7-S8-C9 85°	10.5